Deprotonation enthalpies of CC(C)(CN)CBr, calculated (isolated molecules, 298.15 K, machine-learned potential, ±0.4 kcal/mol)

ion formed        atom  deprotonation enthalpy (kcal/mol)
CC(C)(C[NH-])CBr  N     386.6